# Enthalpies of homolysis, calculated (isolated molecules, 298.15 K, from a machine-learned potential, ±0.02 eV)

## O=P(O)(O)C=CCF

bond,radicals formed,enthalpy of homolysis (eV)
O-P,O=[P](O)C=CCF + [OH],5.231
C-P,O=[P](O)O + [CH]=CCF,4.467
C-C,[CH]=CP(=O)(O)O + [CH2]F,4.456
C-F,[CH2]C=CP(=O)(O)O + [F],4.216
O-H,[O]P(=O)(O)C=CCF + [H],4.988
C-H,O=P(O)(O)[C]=CCF + [H],4.787
C-H,O=P(O)(O)C=[C]CF + [H],4.770
C-H,O=P(O)(O)C=C[CH]F + [H],3.644

## O=P(O)(O)C=CCS

bond,radicals formed,enthalpy of homolysis (eV)
O-P,O=[P](O)C=CCS + [OH],5.226
C-P,O=[P](O)O + [CH]=CCS,4.440
C-C,[CH]=CP(=O)(O)O + [CH2]S,4.130
C-S,[CH2]C=CP(=O)(O)O + [SH],2.601
O-H,[O]P(=O)(O)C=CCS + [H],4.972
C-H,O=P(O)(O)[C]=CCS + [H],4.709
C-H,O=P(O)(O)C=[C]CS + [H],4.651
C-H,O=P(O)(O)C=C[CH]S + [H],3.512
S-H,O=P(O)(O)C=CC[S] + [H],3.805

## O=S(=O)(O)OC=CCO

bond,radicals formed,enthalpy of homolysis (eV)
O-S,O=[S](=O)OC=CCO + [OH],4.160
O-S,O=[S](=O)O + [O]C=CCO,2.673
C-O,[O]S(=O)(=O)O + [CH]=CCO,4.505
C-C,[CH]=COS(=O)(=O)O + [CH2]O,4.521
C-O,[CH2]C=COS(=O)(=O)O + [OH],3.559
O-H,[O]S(=O)(=O)OC=CCO + [H],4.921
C-H,O=S(=O)(O)O[C]=CCO + [H],4.797
C-H,O=S(=O)(O)OC=[C]CO + [H],4.780
C-H,O=S(=O)(O)OC=C[CH]O + [H],3.663
O-H,[O]CC=COS(=O)(=O)O + [H],4.665

## O=[N+]([O-])C=CCC1CC1

bond,radicals formed,enthalpy of homolysis (eV)
C-C,[CH]=C[N+](=O)[O-] + [CH2]C1CC1,4.443
C-C,[CH2]C=C[N+](=O)[O-] + [CH]1CC1,3.629
C-H,O=[N+]([O-])[C]=CCC1CC1 + [H],5.077
C-H,O=[N+]([O-])C=[C]CC1CC1 + [H],4.758
C-H,O=[N+]([O-])C=C[CH]C1CC1 + [H],3.502
C-H,O=[N+]([O-])C=CC[C]1CC1 + [H],4.630
C-H,O=[N+]([O-])C=CCC1[CH]C1 + [H],4.733
C-N,O=[N+][O-] + [CH]=CCC1CC1,3.164

## O=[N+]([O-])CC=CBr

bond,radicals formed,enthalpy of homolysis (eV)
C-C,[CH2][N+](=O)[O-] + [CH]=CBr,4.284
C-Br,[CH]=CC[N+](=O)[O-] + [Br],3.476
C-H,O=[N+]([O-])[CH]C=CBr + [H],3.592
C-H,O=[N+]([O-])C[C]=CBr + [H],4.752
C-H,O=[N+]([O-])CC=[C]Br + [H],4.735
C-N,O=[N+][O-] + [CH2]C=CBr,1.890

## O=[N+]([O-])CC=CC1CC1

bond,radicals formed,enthalpy of homolysis (eV)
C-C,[CH2][N+](=O)[O-] + [CH]=CC1CC1,4.371
C-C,[CH]=CC[N+](=O)[O-] + [CH]1CC1,4.837
C-H,O=[N+]([O-])[CH]C=CC1CC1 + [H],3.548
C-H,O=[N+]([O-])C[C]=CC1CC1 + [H],4.814
C-H,O=[N+]([O-])CC=[C]C1CC1 + [H],4.646
C-H,O=[N+]([O-])CC=C[C]1CC1 + [H],4.118
C-H,O=[N+]([O-])CC=CC1[CH]C1 + [H],4.721
C-N,O=[N+][O-] + [CH2]C=CC1CC1,1.940